# Acidities of COc1cccc([N+](=O)[O-])c1OCC(C)(NO)Oc1nc(S)no1, computed (isolated molecules, 298.15 K, ±0.8 kcal/mol)

ion formed: atom | deprotonation enthalpy (kcal/mol)
- COc1cccc([N+](=O)[O-])c1OCC(C)(NO)Oc1nc([S-])no1: S | 324.8